Electron affinities of radicals, computed (isolated molecules, 298.15 K, machine-learned potential, ±2 kJ/mol)

radical                       anion                          electron affinity (kJ/mol)
C=COB([O])N1CC1               C=COB([O-])N1CC1               331
O=C([CH]C1CCC1)C1CC2CNCCC2N1  O=C([CH-]C1CCC1)C1CC2CNCCC2N1  199
O=C(CC1CCC1)[C]1CC2CNCCC2N1   O=C(CC1CCC1)[C-]1CC2CNCCC2N1   103
O=C(CC1CCC1)C1CC2C[N]CCC2N1   O=C(CC1CCC1)C1CC2C[N-]CCC2N1   98
O=C(CC1CCC1)C1CC2CNCCC2[N]1   O=C(CC1CCC1)C1CC2CNCCC2[N-]1   148
C=CCC1C2C([CH]C(=O)O)C12      C=CCC1C2C([CH-]C(=O)O)C12      178
C=CCC1C2C(CC([O])=O)C12       C=CCC1C2C(CC(=O)[O-])C12       336
[O]C(=O)C1CCCC(C2CC2)C1       O=C([O-])C1CCCC(C2CC2)C1       334
O=C(O)[C]1CCCC(C2CC2)C1       O=C(O)[C-]1CCCC(C2CC2)C1       153
CN(C)C[N]C(=O)OCC#N           CN(C)C[N-]C(=O)OCC#N           320
CN(C)CNC(=O)O[CH]C#N          CN(C)CNC(=O)O[CH-]C#N          154